Computed reaction enthalpies from bond strengths (gas phase, 298.15 K, bond dissociation enthalpies in kJ/mol, from a machine-learned potential, ±2 kJ/mol):

CC(C)C1CCN(Br)CC1 + S (hydrogen sulfide) → CC(C)C1CCN(S)CC1 + Br (hydrogen bromide)
Broken: N-Br in CC(C)C1CCN(Br)CC1 205.7, S-H in S (hydrogen sulfide) 380.5
Formed: N-S in CC(C)C1CCN(S)CC1 264.9, Br-H in Br (hydrogen bromide) 364.7
ΔH = 586.2 - 629.6 = -43.4 kJ/mol

Nc1ccc(-c2cc(S)no2)cc1 + [H][H] (hydrogen) → Sc1cc(-c2ccccc2)on1 + N (ammonia)
Broken: C-N in Nc1ccc(-c2cc(S)no2)cc1 441.2, H-H in [H][H] (hydrogen) 435.4
Formed: C-H in Sc1cc(-c2ccccc2)on1 473.3, N-H in N (ammonia) 448.6
ΔH = 876.6 - 921.9 = -45.3 kJ/mol